Computed effects of one substituent (isolated molecules, 298.15 K, ±2 kJ/mol)

Bond dissociation enthalpy:

substituent	molecule	product	bond dissociation enthalpy (kJ/mol)
tert-butyl	CC(C)(C)c1cccc(NCCl)c1	CC(C)(C)c1c[c]cc(NCCl)c1 + [H]	470.4
isopropyl	CC(C)c1cccc(NCCl)c1	CC(C)c1c[c]cc(NCCl)c1 + [H]	470.8
ethyl	CCc1cccc(NCCl)c1	CCc1c[c]cc(NCCl)c1 + [H]	471.0
benzyl	ClCNc1cccc(Cc2ccccc2)c1	ClCNc1c[c]cc(Cc2ccccc2)c1 + [H]	471.0
aminomethyl	NCc1cccc(NCCl)c1	NCc1c[c]cc(NCCl)c1 + [H]	471.0
methyl	Cc1cccc(NCCl)c1	Cc1c[c]cc(NCCl)c1 + [H]	471.1
amino	Nc1cccc(NCCl)c1	Nc1c[c]cc(NCCl)c1 + [H]	471.1
cyclopropyl	ClCNc1cccc(C2CC2)c1	ClCNc1c[c]cc(C2CC2)c1 + [H]	471.2
H	ClCNc1ccccc1	ClCNc1c[c]ccc1 + [H]	471.3
mercapto	Sc1cccc(NCCl)c1	Sc1c[c]cc(NCCl)c1 + [H]	471.5
hydroxymethyl	OCc1cccc(NCCl)c1	OCc1c[c]cc(NCCl)c1 + [H]	471.8
acetamido	CC(=O)Nc1cccc(NCCl)c1	CC(=O)Nc1c[c]cc(NCCl)c1 + [H]	472.2
carbamoyl	NC(=O)c1cccc(NCCl)c1	NC(=O)c1c[c]cc(NCCl)c1 + [H]	472.3
chloro	ClCNc1cccc(Cl)c1	ClCNc1c[c]cc(Cl)c1 + [H]	472.4
methoxycarbonyl	COC(=O)c1cccc(NCCl)c1	COC(=O)c1c[c]cc(NCCl)c1 + [H]	472.5
formyl	O=Cc1cccc(NCCl)c1	O=Cc1c[c]cc(NCCl)c1 + [H]	472.9
acetoxy	CC(=O)Oc1cccc(NCCl)c1	CC(=O)Oc1c[c]cc(NCCl)c1 + [H]	473.1
fluoro	Fc1cccc(NCCl)c1	Fc1c[c]cc(NCCl)c1 + [H]	473.1
trifluoromethyl	FC(F)(F)c1cccc(NCCl)c1	FC(F)(F)c1c[c]cc(NCCl)c1 + [H]	473.9
nitro	O=[N+]([O-])c1cccc(NCCl)c1	O=[N+]([O-])c1c[c]cc(NCCl)c1 + [H]	474.7

Proton affinity:

substituent	molecule	product	proton affinity (kJ/mol)
chloro	CC(=O)CNS(=O)(=O)CCl	CC(=O)CNS(=O)(=[OH+])CCl	827.4
hydroxy	CC(=O)CNS(=O)(=O)CO	CC(=O)CNS(=O)(=[OH+])CO	837.7
acetoxy	CC(=O)CNS(=O)(=O)COC(C)=O	CC(=O)CNS(=O)(=[OH+])COC(C)=O	838.3
methoxy	COCS(=O)(=O)NCC(C)=O	COCS(=O)(=[OH+])NCC(C)=O	840.3
ethynyl	C#CCS(=O)(=O)NCC(C)=O	C#CCS(=O)(=[OH+])NCC(C)=O	844.1
methylthio	CSCS(=O)(=O)NCC(C)=O	CSCS(=O)(=[OH+])NCC(C)=O	844.2
formyl	CC(=O)CNS(=O)(=O)CC=O	CC(=O)CNS(=O)(=[OH+])CC=O	846.2
H	CC(=O)CNS(C)(=O)=O	CC(=O)CNS(C)(=O)=[OH+]	849.0
methoxycarbonyl	COC(=O)CS(=O)(=O)NCC(C)=O	COC(=O)CS(=O)(=[OH+])NCC(C)=O	853.3
methyl	CCS(=O)(=O)NCC(C)=O	CCS(=O)(=[OH+])NCC(C)=O	856.6
acetyl	CC(=O)CNS(=O)(=O)CC(C)=O	CC(=O)CNS(=O)(=[OH+])CC(C)=O	858.4
ethyl	CCCS(=O)(=O)NCC(C)=O	CCCS(=O)(=[OH+])NCC(C)=O	858.5
hydroxymethyl	CC(=O)CNS(=O)(=O)CCO	CC(=O)CNS(=O)(=[OH+])CCO	858.7
vinyl	C=CCS(=O)(=O)NCC(C)=O	C=CCS(=O)(=[OH+])NCC(C)=O	858.9
carbamoyl	CC(=O)CNS(=O)(=O)CC(N)=O	CC(=O)CNS(=O)(=[OH+])CC(N)=O	863.0
isopropyl	CC(=O)CNS(=O)(=O)CC(C)C	CC(=O)CNS(=O)(=[OH+])CC(C)C	863.7
phenyl	CC(=O)CNS(=O)(=O)Cc1ccccc1	CC(=O)CNS(=O)(=[OH+])Cc1ccccc1	864.0
cyclopropyl	CC(=O)CNS(=O)(=O)CC1CC1	CC(=O)CNS(=O)(=[OH+])CC1CC1	867.3
tert-butyl	CC(=O)CNS(=O)(=O)CC(C)(C)C	CC(=O)CNS(=O)(=[OH+])CC(C)(C)C	867.9
benzyl	CC(=O)CNS(=O)(=O)CCc1ccccc1	CC(=O)CNS(=O)(=[OH+])CCc1ccccc1	879.5

substituent	molecule	product	proton affinity (kJ/mol)
cyano	N#CC(=C=O)CCF	N#CC(=C=[OH+])CCF	630.8
trifluoromethoxy	O=C=C(CCF)OC(F)(F)F	[OH+]=C=C(CCF)OC(F)(F)F	677.3
chloro	O=C=C(Cl)CCF	[OH+]=C=C(Cl)CCF	683.8
fluoro	O=C=C(F)CCF	[OH+]=C=C(F)CCF	688.4
bromo	O=C=C(Br)CCF	[OH+]=C=C(Br)CCF	689.5
H	O=C=CCCF	[OH+]=C=CCCF	700.5
4-methylphenyl	Cc1ccc(C(=C=O)CCF)cc1	Cc1ccc(C(=C=[OH+])CCF)cc1	735.4
cyclobutyl	O=C=C(CCF)C1CCC1	[OH+]=C=C(CCF)C1CCC1	744.3
benzyl	O=C=C(CCF)Cc1ccccc1	[OH+]=C=C(CCF)Cc1ccccc1	747.1